## Proton affinities, calculated (gas phase, 298.15 K, machine-learned potential, ±0.5 kcal/mol)

### OCCCc1nnn[nH]1

ion formed: atom | proton affinity (kcal/mol)
OCCCc1[nH]nn[nH+]1: N | 219.4
OCCCc1n[nH+]n[nH]1: N | 218.5
OCCCc1nn[nH+][nH]1: N | 205.8

### CC(C)(C)C1CC(=O)OC1=O

CC(C)(C)C1CC(=[OH+])OC1=O: O | 194.8
CC(C)(C)C1CC(=O)OC1=[OH+]: O | 193.6